Calculated positions (Å), relaxed positions (Å), forces (eV/Å, ±0.009) and work on the way back, half of force times distance (eV), a distorted molecule. Atoms in the order of the SMILES, hydrogens last

O=C1OC[C@H](B(O)O)[C@@H]1c1ccco1

atom x y z x0 y0 z0 Fx Fy Fz work
O1 -0.376 0.773 -2.756 -0.399 0.811 -2.766 -0.458 0.027 0.372 0.004
C2 -0.980 0.320 -1.809 -0.955 0.315 -1.830 2.279 -0.127 -1.179 0.041
O3 -2.244 0.539 -1.580 -2.258 0.523 -1.560 -1.428 -0.620 1.286 0.028
C4 -2.654 -0.259 -0.375 -2.659 -0.229 -0.400 -0.264 1.493 -1.145 0.037
C5 -1.387 -0.520 0.356 -1.372 -0.489 0.384 0.998 2.019 0.880 0.051
B6 -1.028 0.660 1.424 -1.038 0.647 1.450 -0.769 -0.943 -0.545 0.003
O7 -1.973 1.608 1.625 -1.956 1.629 1.646 0.473 1.475 1.262 0.033
O8 0.077 0.628 2.185 0.084 0.645 2.217 0.009 0.799 0.558 0.016
C9 -0.366 -0.622 -0.776 -0.377 -0.636 -0.788 -1.176 -1.198 -0.546 0.018
C10 1.060 -0.424 -0.504 1.062 -0.399 -0.513 -0.216 1.234 -0.771 0.019
C11 2.013 0.392 -1.037 2.019 0.394 -1.049 -0.887 -0.525 0.195 -0.004
C12 3.193 0.098 -0.326 3.225 0.119 -0.322 2.126 1.878 -1.348 0.051
C13 2.882 -0.822 0.554 2.914 -0.820 0.597 1.404 -2.045 3.035 0.086
O14 1.585 -1.151 0.502 1.590 -1.157 0.504 -0.738 -0.738 0.135 0.001
H15 -3.376 0.364 0.133 -3.382 0.374 0.138 0.027 0.076 0.202 0.001
H16 -3.145 -1.132 -0.731 -3.125 -1.153 -0.743 -0.282 -0.801 -0.447 0.008
H17 -1.450 -1.414 0.906 -1.449 -1.433 0.927 -0.047 -1.272 0.709 0.020
H18 -1.692 2.273 2.317 -1.673 2.248 2.324 -0.483 -1.201 -1.223 0.006
H19 0.696 -0.047 1.951 0.701 -0.053 1.983 0.487 -0.588 -0.200 0.000
H20 -0.504 -1.650 -1.197 -0.493 -1.641 -1.213 0.187 0.573 -0.032 0.004
H21 1.875 1.093 -1.814 1.877 1.072 -1.870 -0.160 0.398 -0.616 0.013
H22 4.179 0.557 -0.496 4.192 0.564 -0.472 -0.739 -0.427 0.236 -0.003
H23 3.440 -1.343 1.353 3.473 -1.333 1.356 -0.343 0.509 -0.813 -0.004

Sum of the work: 0.426 eV. Energy above the relaxed shape: 0.424 eV